Deprotonation enthalpies (calculated, gas phase, 298.15 K, from a machine-learned potential, ±2 kJ/mol):

CS(=O)(=O)C(N)C(=O)OCN

ion formed,atom,deprotonation enthalpy (kJ/mol)
CS(=O)(=O)[C-](N)C(=O)OCN,C,1447.4
[CH2-]S(=O)(=O)C(N)C(=O)OCN,C,1487.3

CSCN=CCC(=O)O

ion formed,atom,deprotonation enthalpy (kJ/mol)
CSCN=C[CH-]C(=O)O,C,1400.2
CSCN=CCC(=O)[O-],O,1413.3